Heats of reaction (computed, isolated molecules, 298.15 K, ±0.6 kcal/mol)

reaction	heat of reaction (kcal/mol)
C#CCC=CC=NCc1ccccc1 + C (methane) = C#CC (propyne) + CC=CC=NCc1ccccc1	0.8
C#CCC=CC=NCc1ccccc1 + O (water) = C#CCCC(O)C=NCc1ccccc1	-9.5
C#CCN=CC=Cc1ccc(F)cc1 + Cl (hydrogen chloride) = C#CCN=CC(Cl)Cc1ccc(F)cc1	-8.2
C#CCN=CC=Cc1ccc(F)cc1 + ClCl (chlorine) = C#CCN=CC=Cc1ccc(F)cc1Cl + Cl (hydrogen chloride)	-27.9
C#CN=CC=C + Br (hydrogen bromide) = C#CN=CC(C)Br	-14.1
C#CN=CC=C + C (methane) = C#CN=CC + C=C (ethylene)	7.8
C#CN=CC=CCOC + ClCl (chlorine) = C#CN=CC=CC(Cl)OC + Cl (hydrogen chloride)	-32.9
C#CN=CC=CCOC + Br (hydrogen bromide) = C#CN=CC(Br)CCOC	-12.8
C(=CC1CC1)C=NC1CO1 + [H][H] (hydrogen) = C(CCC1CC1)=NC1CO1	-23.1
C(=CC1CC1)C=NC1CO1 + ClCl (chlorine) = ClC1OC1N=CC=CC1CC1 + Cl (hydrogen chloride)	-30.3
C(=CC1CCC1)C=Nc1cccs1 + C (methane) = C=CC=Nc1cccs1 + CC1CCC1 (methylcyclobutane)	8.1
C(=CC1CCC1)C=Nc1cccs1 + [H][H] (hydrogen) = CCC(C)C=CC=Nc1cccs1	-33.5
C=C(C)C=CC=N + Br (hydrogen bromide) = CC(C=CC=N)CBr	-11.4
C=C(C)C=CC=N + BrBr (bromine) = C=C(C)C(Br)C(Br)C=N	-19.6
C=C(C)C=CC=NC(=O)O + C=CC=C (1,3-butadiene) = C=C(C)C1CC=CCC1C=NC(=O)O	-31.2
C=C(C)C=CC=NC(=O)O + C=CC=C (1,3-butadiene) = CC1(C=CC=NC(=O)O)CC=CCC1	-34.7
C=C(C)C=CC=NC1CC1 + O (water) = C=C(C)CC(O)C=NC1CC1	-3.5
C=C(C)C=CC=NC1CC1 + [H][H] (hydrogen) = C=C(C)C=CCNC1CC1	-14.9
C=C(C)C=CC=NSC + [H][H] (hydrogen) = C=C(C)CCC=NSC	-20.1
C=C(C)C=CC=NSC + C=CC=C (1,3-butadiene) = CSN=CC=CC1(C)CC=CCC1	-34.3
C=CC=CC=NC(F)(F)F + Cl (hydrogen chloride) = FC(F)(F)N=CC=CCCCl	-10.0
C=CC=CC=NC=O + Cl (hydrogen chloride) = CC(Cl)C=CC=NC=O	-11.7
C=CC=CC=NC=O + C=CC=C (1,3-butadiene) = C=CC1CC=CCC1C=NC=O	-31.5